Computed bond strengths of O=CCC(O)C1CO1 (gas phase, 298.15 K, machine-learned potential, ±0.5 kcal/mol):

{"bond": "C-C", "radicals_formed": "[CH2]C=O + O[CH]C1CO1", "bond_dissociation_enthalpy_kcal_per_mol": 77.7}
{"bond": "C-C", "radicals_formed": "[CH]=O + [CH2]C(O)C1CO1", "bond_dissociation_enthalpy_kcal_per_mol": 84.7}
{"bond": "C-H", "radicals_formed": "O=[C]CC(O)C1CO1 + [H]", "bond_dissociation_enthalpy_kcal_per_mol": 90.0}
{"bond": "C-H", "radicals_formed": "O=CC[C](O)C1CO1 + [H]", "bond_dissociation_enthalpy_kcal_per_mol": 92.5}
{"bond": "C-C", "radicals_formed": "O=CC[CH]O + [CH]1CO1", "bond_dissociation_enthalpy_kcal_per_mol": 92.7}
{"bond": "C-H", "radicals_formed": "O=C[CH]C(O)C1CO1 + [H]", "bond_dissociation_enthalpy_kcal_per_mol": 93.0}
{"bond": "C-O", "radicals_formed": "O=CC[CH]C1CO1 + [OH]", "bond_dissociation_enthalpy_kcal_per_mol": 94.6}
{"bond": "C-H", "radicals_formed": "O=CCC(O)[C]1CO1 + [H]", "bond_dissociation_enthalpy_kcal_per_mol": 104.2}
{"bond": "C-H", "radicals_formed": "O=CCC(O)C1[CH]O1 + [H]", "bond_dissociation_enthalpy_kcal_per_mol": 104.6}
{"bond": "O-H", "radicals_formed": "[O]C(CC=O)C1CO1 + [H]", "bond_dissociation_enthalpy_kcal_per_mol": 108.5}